## Effects of one substituent, calculated (isolated molecules, 298.15 K, ±0.5 kcal/mol)

### Bond dissociation enthalpy

{"substituent": "trifluoromethyl", "molecule": "CC(C)(C)C1CN(C(F)(F)F)CCO1", "product": "CC(C)(C)[C]1CN(C(F)(F)F)CCO1 + [H]", "bond_dissociation_enthalpy_kcal_per_mol": 94.1}
{"substituent": "hydroxy", "molecule": "CC(C)(C)C1CN(O)CCO1", "product": "CC(C)(C)[C]1CN(O)CCO1 + [H]", "bond_dissociation_enthalpy_kcal_per_mol": 94.3}
{"substituent": "bromo", "molecule": "CC(C)(C)C1CN(Br)CCO1", "product": "CC(C)(C)[C]1CN(Br)CCO1 + [H]", "bond_dissociation_enthalpy_kcal_per_mol": 94.5}
{"substituent": "carbamoyl", "molecule": "CC(C)(C)C1CN(C(N)=O)CCO1", "product": "CC(C)(C)[C]1CN(C(N)=O)CCO1 + [H]", "bond_dissociation_enthalpy_kcal_per_mol": 95.8}
{"substituent": "amino", "molecule": "CC(C)(C)C1CN(N)CCO1", "product": "CC(C)(C)[C]1CN(N)CCO1 + [H]", "bond_dissociation_enthalpy_kcal_per_mol": 95.8}
{"substituent": "ethyl", "molecule": "CCN1CCOC(C(C)(C)C)C1", "product": "CCN1CCO[C](C(C)(C)C)C1 + [H]", "bond_dissociation_enthalpy_kcal_per_mol": 95.8}
{"substituent": "benzyl", "molecule": "CC(C)(C)C1CN(Cc2ccccc2)CCO1", "product": "CC(C)(C)[C]1CN(Cc2ccccc2)CCO1 + [H]", "bond_dissociation_enthalpy_kcal_per_mol": 95.8}
{"substituent": "isopropyl", "molecule": "CC(C)N1CCOC(C(C)(C)C)C1", "product": "CC(C)N1CCO[C](C(C)(C)C)C1 + [H]", "bond_dissociation_enthalpy_kcal_per_mol": 95.8}
{"substituent": "H", "molecule": "CC(C)(C)C1CNCCO1", "product": "CC(C)(C)[C]1CNCCO1 + [H]", "bond_dissociation_enthalpy_kcal_per_mol": 95.8}
{"substituent": "vinyl", "molecule": "C=CN1CCOC(C(C)(C)C)C1", "product": "C=CN1CCO[C](C(C)(C)C)C1 + [H]", "bond_dissociation_enthalpy_kcal_per_mol": 95.9}
{"substituent": "acetyl", "molecule": "CC(=O)N1CCOC(C(C)(C)C)C1", "product": "CC(=O)N1CCO[C](C(C)(C)C)C1 + [H]", "bond_dissociation_enthalpy_kcal_per_mol": 95.9}
{"substituent": "tert-butyl", "molecule": "CC(C)(C)C1CN(C(C)(C)C)CCO1", "product": "CC(C)(C)[C]1CN(C(C)(C)C)CCO1 + [H]", "bond_dissociation_enthalpy_kcal_per_mol": 95.9}
{"substituent": "hydroxymethyl", "molecule": "CC(C)(C)C1CN(CO)CCO1", "product": "CC(C)(C)[C]1CN(CO)CCO1 + [H]", "bond_dissociation_enthalpy_kcal_per_mol": 95.9}
{"substituent": "fluoro", "molecule": "CC(C)(C)C1CN(F)CCO1", "product": "CC(C)(C)[C]1CN(F)CCO1 + [H]", "bond_dissociation_enthalpy_kcal_per_mol": 96.0}
{"substituent": "methyl", "molecule": "CN1CCOC(C(C)(C)C)C1", "product": "CN1CCO[C](C(C)(C)C)C1 + [H]", "bond_dissociation_enthalpy_kcal_per_mol": 96.0}
{"substituent": "cyclopropyl", "molecule": "CC(C)(C)C1CN(C2CC2)CCO1", "product": "CC(C)(C)[C]1CN(C2CC2)CCO1 + [H]", "bond_dissociation_enthalpy_kcal_per_mol": 96.0}
{"substituent": "aminomethyl", "molecule": "CC(C)(C)C1CN(CN)CCO1", "product": "CC(C)(C)[C]1CN(CN)CCO1 + [H]", "bond_dissociation_enthalpy_kcal_per_mol": 96.0}
{"substituent": "acetamido", "molecule": "CC(=O)NN1CCOC(C(C)(C)C)C1", "product": "CC(=O)NN1CCO[C](C(C)(C)C)C1 + [H]", "bond_dissociation_enthalpy_kcal_per_mol": 96.0}
{"substituent": "methoxy", "molecule": "CON1CCOC(C(C)(C)C)C1", "product": "CON1CCO[C](C(C)(C)C)C1 + [H]", "bond_dissociation_enthalpy_kcal_per_mol": 96.0}
{"substituent": "phenyl", "molecule": "CC(C)(C)C1CN(c2ccccc2)CCO1", "product": "CC(C)(C)[C]1CN(c2ccccc2)CCO1 + [H]", "bond_dissociation_enthalpy_kcal_per_mol": 96.0}
{"substituent": "mercapto", "molecule": "CC(C)(C)C1CN(S)CCO1", "product": "CC(C)(C)[C]1CN(S)CCO1 + [H]", "bond_dissociation_enthalpy_kcal_per_mol": 96.1}
{"substituent": "methoxycarbonyl", "molecule": "COC(=O)N1CCOC(C(C)(C)C)C1", "product": "COC(=O)N1CCO[C](C(C)(C)C)C1 + [H]", "bond_dissociation_enthalpy_kcal_per_mol": 96.1}
{"substituent": "carboxy", "molecule": "CC(C)(C)C1CN(C(=O)O)CCO1", "product": "CC(C)(C)[C]1CN(C(=O)O)CCO1 + [H]", "bond_dissociation_enthalpy_kcal_per_mol": 96.2}
{"substituent": "chloro", "molecule": "CC(C)(C)C1CN(Cl)CCO1", "product": "CC(C)(C)[C]1CN(Cl)CCO1 + [H]", "bond_dissociation_enthalpy_kcal_per_mol": 96.2}
{"substituent": "acetoxy", "molecule": "CC(=O)ON1CCOC(C(C)(C)C)C1", "product": "CC(=O)ON1CCO[C](C(C)(C)C)C1 + [H]", "bond_dissociation_enthalpy_kcal_per_mol": 96.2}
{"substituent": "dimethylamino", "molecule": "CN(C)N1CCOC(C(C)(C)C)C1", "product": "CN(C)N1CCO[C](C(C)(C)C)C1 + [H]", "bond_dissociation_enthalpy_kcal_per_mol": 96.2}
{"substituent": "ethynyl", "molecule": "C#CN1CCOC(C(C)(C)C)C1", "product": "C#CN1CCO[C](C(C)(C)C)C1 + [H]", "bond_dissociation_enthalpy_kcal_per_mol": 96.2}
{"substituent": "nitro", "molecule": "CC(C)(C)C1CN([N+](=O)[O-])CCO1", "product": "CC(C)(C)[C]1CN([N+](=O)[O-])CCO1 + [H]", "bond_dissociation_enthalpy_kcal_per_mol": 96.3}
{"substituent": "methylthio", "molecule": "CSN1CCOC(C(C)(C)C)C1", "product": "CSN1CCO[C](C(C)(C)C)C1 + [H]", "bond_dissociation_enthalpy_kcal_per_mol": 96.3}
{"substituent": "cyano", "molecule": "CC(C)(C)C1CN(C#N)CCO1", "product": "CC(C)(C)[C]1CN(C#N)CCO1 + [H]", "bond_dissociation_enthalpy_kcal_per_mol": 96.5}
{"substituent": "formyl", "molecule": "CC(C)(C)C1CN(C=O)CCO1", "product": "CC(C)(C)[C]1CN(C=O)CCO1 + [H]", "bond_dissociation_enthalpy_kcal_per_mol": 96.5}
{"substituent": "methylsulfonyl", "molecule": "CC(C)(C)C1CN(S(C)(=O)=O)CCO1", "product": "CC(C)(C)[C]1CN(S(C)(=O)=O)CCO1 + [H]", "bond_dissociation_enthalpy_kcal_per_mol": 96.7}

### Oxidation of the sulfur atom with hydrogen peroxide with OO

{"substituent": "carbamoyl", "molecule": "NC(=O)CSCBr", "product": "NC(=O)CS(=O)CBr + O", "reaction_enthalpy_kcal_per_mol": -52.3}
{"substituent": "hydroxymethyl", "molecule": "OCCSCBr", "product": "O=S(CBr)CCO + O", "reaction_enthalpy_kcal_per_mol": -51.3}
{"substituent": "mercapto", "molecule": "SCSCBr", "product": "O=S(CS)CBr + O", "reaction_enthalpy_kcal_per_mol": -51.1}
{"substituent": "hydroxy", "molecule": "OCSCBr", "product": "O=S(CO)CBr + O", "reaction_enthalpy_kcal_per_mol": -50.7}
{"substituent": "phenyl", "molecule": "BrCSCc1ccccc1", "product": "O=S(CBr)Cc1ccccc1 + O", "reaction_enthalpy_kcal_per_mol": -50.4}
{"substituent": "methyl", "molecule": "CCSCBr", "product": "CCS(=O)CBr + O", "reaction_enthalpy_kcal_per_mol": -50.3}
{"substituent": "4-(trifluoromethyl)phenyl", "molecule": "FC(F)(F)c1ccc(CSCBr)cc1", "product": "O=S(CBr)Cc1ccc(C(F)(F)F)cc1 + O", "reaction_enthalpy_kcal_per_mol": -50.3}
{"substituent": "acetamido", "molecule": "CC(=O)NCSCBr", "product": "CC(=O)NCS(=O)CBr + O", "reaction_enthalpy_kcal_per_mol": -50.2}
{"substituent": "amino", "molecule": "NCSCBr", "product": "NCS(=O)CBr + O", "reaction_enthalpy_kcal_per_mol": -50.2}
{"substituent": "H", "molecule": "CSCBr", "product": "CS(=O)CBr + O", "reaction_enthalpy_kcal_per_mol": -50.2}
{"substituent": "ethyl", "molecule": "CCCSCBr", "product": "CCCS(=O)CBr + O", "reaction_enthalpy_kcal_per_mol": -50.2}
{"substituent": "propynyl", "molecule": "CC#CCSCBr", "product": "CC#CCS(=O)CBr + O", "reaction_enthalpy_kcal_per_mol": -50.0}
{"substituent": "acetyl", "molecule": "CC(=O)CSCBr", "product": "CC(=O)CS(=O)CBr + O", "reaction_enthalpy_kcal_per_mol": -49.9}
{"substituent": "carboxymethyl", "molecule": "O=C(O)CCSCBr", "product": "O=C(O)CCS(=O)CBr + O", "reaction_enthalpy_kcal_per_mol": -49.9}
{"substituent": "cyclopropyl", "molecule": "BrCSCC1CC1", "product": "O=S(CBr)CC1CC1 + O", "reaction_enthalpy_kcal_per_mol": -49.8}
{"substituent": "tert-butyl", "molecule": "CC(C)(C)CSCBr", "product": "CC(C)(C)CS(=O)CBr + O", "reaction_enthalpy_kcal_per_mol": -49.7}
{"substituent": "methoxycarbonyl", "molecule": "COC(=O)CSCBr", "product": "COC(=O)CS(=O)CBr + O", "reaction_enthalpy_kcal_per_mol": -49.7}
{"substituent": "ethynyl", "molecule": "C#CCSCBr", "product": "C#CCS(=O)CBr + O", "reaction_enthalpy_kcal_per_mol": -49.6}
{"substituent": "benzyl", "molecule": "BrCSCCc1ccccc1", "product": "O=S(CBr)CCc1ccccc1 + O", "reaction_enthalpy_kcal_per_mol": -49.5}
{"substituent": "chloromethyl", "molecule": "ClCCSCBr", "product": "O=S(CBr)CCCl + O", "reaction_enthalpy_kcal_per_mol": -49.3}
{"substituent": "isopropyl", "molecule": "CC(C)CSCBr", "product": "CC(C)CS(=O)CBr + O", "reaction_enthalpy_kcal_per_mol": -49.2}
{"substituent": "aminomethyl", "molecule": "NCCSCBr", "product": "NCCS(=O)CBr + O", "reaction_enthalpy_kcal_per_mol": -49.0}
{"substituent": "carboxy", "molecule": "O=C(O)CSCBr", "product": "O=C(O)CS(=O)CBr + O", "reaction_enthalpy_kcal_per_mol": -48.5}
{"substituent": "cyano", "molecule": "N#CCSCBr", "product": "N#CCS(=O)CBr + O", "reaction_enthalpy_kcal_per_mol": -48.5}
{"substituent": "dimethylamino", "molecule": "CN(C)CSCBr", "product": "CN(C)CS(=O)CBr + O", "reaction_enthalpy_kcal_per_mol": -48.4}
{"substituent": "vinyl", "molecule": "C=CCSCBr", "product": "C=CCS(=O)CBr + O", "reaction_enthalpy_kcal_per_mol": -48.2}
{"substituent": "formyl", "molecule": "O=CCSCBr", "product": "O=CCS(=O)CBr + O", "reaction_enthalpy_kcal_per_mol": -47.9}
{"substituent": "methylsulfonyl", "molecule": "CS(=O)(=O)CSCBr", "product": "CS(=O)(=O)CS(=O)CBr + O", "reaction_enthalpy_kcal_per_mol": -47.7}
{"substituent": "bromo", "molecule": "BrCSCBr", "product": "O=S(CBr)CBr + O", "reaction_enthalpy_kcal_per_mol": -47.7}
{"substituent": "chloro", "molecule": "ClCSCBr", "product": "O=S(CCl)CBr + O", "reaction_enthalpy_kcal_per_mol": -47.5}
{"substituent": "methoxy", "molecule": "COCSCBr", "product": "COCS(=O)CBr + O", "reaction_enthalpy_kcal_per_mol": -47.3}
{"substituent": "phenoxy", "molecule": "BrCSCOc1ccccc1", "product": "O=S(CBr)COc1ccccc1 + O", "reaction_enthalpy_kcal_per_mol": -47.2}
{"substituent": "acetoxy", "molecule": "CC(=O)OCSCBr", "product": "CC(=O)OCS(=O)CBr + O", "reaction_enthalpy_kcal_per_mol": -47.0}
{"substituent": "trifluoromethyl", "molecule": "FC(F)(F)CSCBr", "product": "O=S(CBr)CC(F)(F)F + O", "reaction_enthalpy_kcal_per_mol": -46.0}
{"substituent": "nitro", "molecule": "O=[N+]([O-])CSCBr", "product": "O=[N+]([O-])CS(=O)CBr + O", "reaction_enthalpy_kcal_per_mol": -45.6}
{"substituent": "fluoro", "molecule": "FCSCBr", "product": "O=S(CF)CBr + O", "reaction_enthalpy_kcal_per_mol": -45.3}

### Proton affinity

{"substituent": "nitro", "molecule": "O=[N+]([O-])CSCBr", "product": "O=[N+]([O-])C[SH+]CBr", "proton_affinity_kcal_per_mol": 176.6}
{"substituent": "cyano", "molecule": "N#CCSCBr", "product": "N#CC[SH+]CBr", "proton_affinity_kcal_per_mol": 177.6}
{"substituent": "trifluoromethyl", "molecule": "FC(F)(F)CSCBr", "product": "FC(F)(F)C[SH+]CBr", "proton_affinity_kcal_per_mol": 180.6}
{"substituent": "fluoro", "molecule": "FCSCBr", "product": "FC[SH+]CBr", "proton_affinity_kcal_per_mol": 181.6}
{"substituent": "chloro", "molecule": "ClCSCBr", "product": "ClC[SH+]CBr", "proton_affinity_kcal_per_mol": 183.0}
{"substituent": "bromo", "molecule": "BrCSCBr", "product": "BrC[SH+]CBr", "proton_affinity_kcal_per_mol": 183.9}
{"substituent": "methylsulfonyl", "molecule": "CS(=O)(=O)CSCBr", "product": "CS(=O)(=O)C[SH+]CBr", "proton_affinity_kcal_per_mol": 186.3}
{"substituent": "mercapto", "molecule": "SCSCBr", "product": "SC[SH+]CBr", "proton_affinity_kcal_per_mol": 187.6}
{"substituent": "hydroxy", "molecule": "OCSCBr", "product": "OC[SH+]CBr", "proton_affinity_kcal_per_mol": 188.6}
{"substituent": "ethynyl", "molecule": "C#CCSCBr", "product": "C#CC[SH+]CBr", "proton_affinity_kcal_per_mol": 189.5}
{"substituent": "acetoxy", "molecule": "CC(=O)OCSCBr", "product": "CC(=O)OC[SH+]CBr", "proton_affinity_kcal_per_mol": 189.8}
{"substituent": "formyl", "molecule": "O=CCSCBr", "product": "O=CC[SH+]CBr", "proton_affinity_kcal_per_mol": 189.9}
{"substituent": "H", "molecule": "CSCBr", "product": "C[SH+]CBr", "proton_affinity_kcal_per_mol": 190.0}
{"substituent": "carboxy", "molecule": "O=C(O)CSCBr", "product": "O=C(O)C[SH+]CBr", "proton_affinity_kcal_per_mol": 190.2}
{"substituent": "methoxy", "molecule": "COCSCBr", "product": "COC[SH+]CBr", "proton_affinity_kcal_per_mol": 190.5}
{"substituent": "chloromethyl", "molecule": "ClCCSCBr", "product": "ClCC[SH+]CBr", "proton_affinity_kcal_per_mol": 191.1}
{"substituent": "4-(trifluoromethyl)phenyl", "molecule": "FC(F)(F)c1ccc(CSCBr)cc1", "product": "FC(F)(F)c1ccc(C[SH+]CBr)cc1", "proton_affinity_kcal_per_mol": 191.2}
{"substituent": "methylthio", "molecule": "CSCSCBr", "product": "CSC[SH+]CBr", "proton_affinity_kcal_per_mol": 192.4}
{"substituent": "vinyl", "molecule": "C=CCSCBr", "product": "C=CC[SH+]CBr", "proton_affinity_kcal_per_mol": 193.0}
{"substituent": "phenoxy", "molecule": "BrCSCOc1ccccc1", "product": "BrC[SH+]COc1ccccc1", "proton_affinity_kcal_per_mol": 193.5}
{"substituent": "methoxycarbonyl", "molecule": "COC(=O)CSCBr", "product": "COC(=O)C[SH+]CBr", "proton_affinity_kcal_per_mol": 193.6}
{"substituent": "propynyl", "molecule": "CC#CCSCBr", "product": "CC#CC[SH+]CBr", "proton_affinity_kcal_per_mol": 193.8}
{"substituent": "methyl", "molecule": "CCSCBr", "product": "CC[SH+]CBr", "proton_affinity_kcal_per_mol": 194.0}
{"substituent": "acetyl", "molecule": "CC(=O)CSCBr", "product": "CC(=O)C[SH+]CBr", "proton_affinity_kcal_per_mol": 194.3}
{"substituent": "ethyl", "molecule": "CCCSCBr", "product": "CCC[SH+]CBr", "proton_affinity_kcal_per_mol": 194.9}
{"substituent": "isopropyl", "molecule": "CC(C)CSCBr", "product": "CC(C)C[SH+]CBr", "proton_affinity_kcal_per_mol": 195.6}
{"substituent": "cyclopropyl", "molecule": "BrCSCC1CC1", "product": "BrC[SH+]CC1CC1", "proton_affinity_kcal_per_mol": 195.9}
{"substituent": "acetamido", "molecule": "CC(=O)NCSCBr", "product": "CC(=O)NC[SH+]CBr", "proton_affinity_kcal_per_mol": 195.9}
{"substituent": "hydroxymethyl", "molecule": "OCCSCBr", "product": "OCC[SH+]CBr", "proton_affinity_kcal_per_mol": 196.0}
{"substituent": "phenyl", "molecule": "BrCSCc1ccccc1", "product": "BrC[SH+]Cc1ccccc1", "proton_affinity_kcal_per_mol": 196.4}
{"substituent": "tert-butyl", "molecule": "CC(C)(C)CSCBr", "product": "CC(C)(C)C[SH+]CBr", "proton_affinity_kcal_per_mol": 197.3}
{"substituent": "carboxymethyl", "molecule": "O=C(O)CCSCBr", "product": "O=C(O)CC[SH+]CBr", "proton_affinity_kcal_per_mol": 197.6}
{"substituent": "benzyl", "molecule": "BrCSCCc1ccccc1", "product": "BrC[SH+]CCc1ccccc1", "proton_affinity_kcal_per_mol": 198.5}